Isomers (calculated, isolated molecules, 298.15 K)

**C13H26N4O4S (±1.3 kJ/mol)**

isomer,ΔH relative to the lowest isomer listed (kJ/mol)
CS(=O)(=O)[C@H]1NC[C@H](NO)C[C@@H]1C(=O)N[C@H]1CCCNCC1,0.0
CS(=O)(=O)[C@H]1NC[C@@H](NO)C[C@H]1C(=O)N[C@H]1CCCNCC1,15.3
CS(=O)(=O)[C@H]1NC[C@H](NO)C[C@@H]1C(=O)N[C@@H]1CCCNCC1,6.2
CS(=O)(=O)[C@H]1NC[C@H](NO)C[C@H]1C(=O)N[C@@H]1CCCNCC1,7.0

**C8H12Cl2O2 (±0.9 kJ/mol)**

isomer,ΔH relative to the lowest isomer listed (kJ/mol)
CO[C@]12CCC[C@]1(Cl)C[C@@H](Cl)O2,51.6
CO[C@]12CCC[C@@]1(Cl)C[C@@H](Cl)O2,1.0
CO[C@]12CCC[C@]1(Cl)C[C@H](Cl)O2,40.7
CO[C@]12CCC[C@@]1(Cl)C[C@H](Cl)O2,0.0

**C16H18 (±3 kJ/mol)**

isomer,ΔH relative to the lowest isomer listed (kJ/mol)
CCCc1cccc(Cc2ccccc2)c1,7.0
CCCCc1cccc(-c2ccccc2)c1,0.0
C=Cc1ccc2cccc(C(C)(C)C)c2c1,46.0
C=Cc1cccc2ccc(C(C)(C)C)cc12,30.3

**C19H27F2NO (±1.4 kJ/mol)**

isomer,ΔH relative to the lowest isomer listed (kJ/mol)
C[C@H]1CC[C@@H](CCCc2cccc3c2NCO3)C[C@@H](C(F)F)C1,0.0
C[C@H]1CC[C@H](CCCc2cccc3c2NCO3)C[C@@H](C(F)F)C1,1.6
C[C@H]1CC[C@@H](CCCc2cccc3c2NCO3)C[C@H](C(F)F)C1,11.4
C[C@H]1CC[C@H](CCCc2cccc3c2NCO3)C[C@H](C(F)F)C1,1.3

**C10H12N2O2 (±1 kJ/mol)**

isomer,ΔH relative to the lowest isomer listed (kJ/mol)
CN(C)/C=C/c1ccc([N+](=O)[O-])cc1,0.0
CN(C)/C=C\c1ccc([N+](=O)[O-])cc1,20.4

**C4H6F2 (±0.7 kJ/mol)**

isomer,ΔH relative to the lowest isomer listed (kJ/mol)
F/C=C/CCF,3.2
F/C=C\CCF,0.0